## Geometry (computed, gas phase, Å, at the energy minimum)

### O=C(Nc1ccc2ccccc2c1)[C@@]12CCS[C@@H]1CCCCN2, C19H22N2OS

Rotational constants (GHz): 0.546, 0.120, 0.110

45
C19H22N2OS
H 4.550 -2.805 -0.825
H 5.462 -0.701 -1.610
H -0.376 -2.556 -2.211
C -4.321 3.122 2.587
H 2.593 -1.178 0.849
H 3.767 0.208 -2.983
H -2.878 4.025 0.481
C 0.392 -1.841 -2.509
C -1.317 1.000 0.498
H 3.370 -1.496 -2.860
C -3.650 0.519 3.350
C -3.311 2.431 1.875
H 1.293 -3.090 -0.382
H -0.383 -0.855 -4.288
S 1.080 0.653 -3.122
H 2.175 0.577 -1.000
H -1.137 2.778 -0.722
C 4.307 -1.900 -0.264
C 0.129 -0.897 -0.210
C 2.906 -2.075 0.299
C -2.967 1.111 2.258
H -3.388 -0.489 3.643
N 1.958 -2.429 -0.763
H 4.415 0.227 -0.561
C 3.435 -0.568 -2.291
C -0.194 -0.646 -3.238
O -0.273 -1.718 0.598
H -5.139 0.745 4.854
H -4.575 4.130 2.285
H -1.705 -0.603 1.849
H 0.051 0.948 -1.032
N -0.307 0.390 -0.267
H 1.113 -2.356 -3.145
H -5.737 3.057 4.178
C 4.465 -0.684 -1.167
C 1.166 -1.332 -1.284
H 5.020 -1.826 0.560
C 2.047 -0.166 -1.791
C -1.656 2.324 0.113
C -1.960 0.402 1.556
H -1.116 -0.296 -2.777
C -4.966 2.525 3.639
C -4.626 1.209 4.024
C -2.625 3.017 0.782
H 2.911 -2.891 1.022

### O=C(Nc1ccc2ccccc2c1)[C@@]12CCS[C@H]1CCCCN2, C19H22N2OS

Rotational constants (GHz): 0.489, 0.134, 0.123

45
C19H22N2OS
O -0.534 1.725 0.731
C -3.081 -0.926 -0.658
C 4.245 -2.399 2.719
C -4.083 0.225 -0.584
H -1.331 2.975 -3.008
C 2.678 -0.350 3.792
C 0.413 1.722 -3.197
H 1.923 -1.866 -1.222
S -0.384 0.138 -3.627
H 2.070 0.446 4.203
C 1.473 -0.117 1.651
C -1.400 1.491 -1.494
H 1.326 1.518 -2.641
C 3.261 -1.785 1.908
H -4.268 2.233 0.134
C 4.431 -1.996 4.017
H -1.403 -1.644 -1.785
H -3.602 -1.879 -0.552
H 0.669 2.256 -4.108
H -4.566 0.386 -1.551
C -2.259 -0.987 -1.945
H -2.854 -1.454 -2.733
H 4.850 -3.191 2.297
C -0.604 2.483 -2.360
H -2.951 1.319 0.863
C -0.501 1.082 -0.305
H 0.312 -0.367 -1.455
H 5.186 -2.469 4.630
C -1.797 0.372 -2.481
C 1.287 -0.520 0.349
H 0.873 0.677 2.064
H 3.646 -2.967 0.140
C 2.084 -1.563 -0.194
H -4.871 -0.045 0.122
N 0.332 0.028 -0.522
C 3.042 -2.175 0.563
N -2.598 2.192 -1.049
H 3.791 -0.649 5.581
H -2.293 3.059 -0.624
H -0.125 3.242 -1.740
C -3.469 1.523 -0.081
H -2.408 -0.853 0.201
H -2.610 0.814 -3.056
C 3.637 -0.960 4.558
C 2.463 -0.745 2.448

### O=C(Nc1ccc2ccccc2c1)N[C@@H]1CCCCS1, C16H18N2OS

Rotational constants (GHz): 1.010, 0.126, 0.115

38
C16H18N2OS
H -2.272 4.109 3.871
C 3.475 -3.982 -1.945
O -0.113 1.575 -1.639
C -2.545 3.160 3.406
H -3.991 2.400 0.326
C -1.310 2.275 3.331
C -0.493 1.123 -0.575
C 2.045 -3.032 -0.156
C 2.241 -1.899 -2.301
C 3.641 -2.822 -4.053
C -3.146 3.427 2.029
C 1.191 -2.058 0.278
H -1.746 2.618 -0.300
C 3.988 -3.904 -3.214
H 4.051 -2.767 -5.052
H 4.659 -4.670 -3.577
C 0.836 -0.973 -0.567
H 3.734 -4.808 -1.296
C -2.396 1.183 1.067
H -0.884 2.096 4.316
S -1.707 0.640 2.670
N -0.071 -0.053 -0.019
H -4.024 4.065 2.130
N -1.413 1.813 0.206
H -4.316 1.623 1.871
H -3.288 2.682 4.048
H -2.769 0.257 0.623
H -2.424 3.986 1.429
C 1.356 -0.893 -1.837
H -0.293 -0.179 0.960
C -3.554 2.150 1.296
H -0.542 2.725 2.700
H 2.519 -1.015 -4.249
H 0.771 -2.106 1.275
H 2.306 -3.854 0.497
H 1.099 -0.066 -2.478
C 2.594 -2.985 -1.461
C 2.788 -1.844 -3.608

### O=C(Nc1ccc2ccccc2c1)c1cc2cnnnc2cn1, C17H11N5O

Rotational constants (GHz): 1.192, 0.090, 0.084

34
C17H11N5O
O -1.335 0.423 -1.177
C 1.473 -1.410 1.566
H -2.130 5.147 -3.170
C 1.248 4.185 -0.222
C -0.400 0.937 -0.587
N 0.964 2.912 -0.081
C -1.273 5.439 -2.574
H -1.926 -6.306 0.307
H -0.139 -6.978 1.894
C 0.454 -1.029 0.655
N 0.450 0.318 0.264
C 0.710 -5.028 2.004
N 0.838 6.352 -1.163
C 0.489 5.033 -1.063
H 2.342 -2.982 2.703
C -1.300 -4.275 0.214
C -0.198 -5.953 1.557
C -0.374 -3.298 0.658
H -1.231 -1.668 -0.484
H 2.088 4.594 0.323
C 1.563 -2.700 2.008
C 0.642 -3.683 1.567
H -2.077 -3.978 -0.479
C -1.214 -5.571 0.653
N -0.915 6.693 -2.650
H 1.161 0.923 0.650
C -0.590 4.501 -1.764
H -1.714 2.658 -2.121
C -0.094 2.401 -0.769
N 0.164 7.140 -1.921
C -0.892 3.137 -1.610
H 2.180 -0.665 1.910
H 1.491 -5.313 2.696
C -0.456 -1.957 0.208

### O=C(Nc1ccc2ccccc2c1)c1cnccn1, C15H11N3O

Rotational constants (GHz): 1.457, 0.155, 0.140

30
C15H11N3O
H -2.771 2.388 1.345
C 0.059 3.008 -2.224
C -0.351 0.263 0.247
O 1.752 -1.425 -0.945
C -0.422 2.245 -1.131
C -2.034 4.029 -0.679
H -2.845 4.418 -0.077
N 2.542 -5.104 0.806
H -0.116 4.800 -3.360
C -1.550 4.746 -1.743
C -0.491 4.228 -2.523
C 2.303 -3.924 0.235
C -1.412 0.783 1.033
N 0.135 -0.996 0.629
C 1.103 -1.737 0.038
C 0.827 -4.534 2.365
H 0.869 2.610 -2.820
C 1.797 -5.401 1.872
H 2.885 -3.646 -0.631
C -1.961 2.000 0.741
H -1.784 0.203 1.867
C -1.483 2.768 -0.350
H -0.288 -1.438 1.432
H -1.975 5.708 -1.989
C 1.331 -3.055 0.726
H 1.977 -6.355 2.348
H 0.944 0.586 -1.416
C 0.139 0.982 -0.818
H 0.234 -4.794 3.230
N 0.589 -3.356 1.793

### O=C(Nc1ccc2cccnc2c1)[C@@]12CSCCO[C@@H]1CCCN2, C18H21N3O2S

Rotational constants (GHz): 0.598, 0.098, 0.097

45
C18H21N3O2S
H -2.220 0.494 -1.762
C -0.876 2.417 -4.708
H -0.124 -1.086 -0.360
H 0.404 3.020 -1.315
C -0.323 -2.245 1.903
H 3.645 0.233 -1.333
C -0.375 0.849 -0.076
H -1.584 0.025 4.773
C -0.581 -0.913 1.669
C -0.511 -2.801 3.185
H -1.873 2.210 -1.833
H 2.124 0.160 -3.308
C 1.854 -0.333 -2.370
H -0.187 -5.682 4.671
H 2.287 -0.125 -0.287
H 2.934 2.434 -1.751
O 1.022 2.420 -3.186
H -0.269 1.996 -5.509
H 2.152 -1.379 -2.436
H 2.215 2.214 -0.162
H -1.237 0.961 2.518
N 0.399 -0.293 -2.146
H -0.585 3.704 -3.001
N -0.381 -0.430 0.371
C -1.230 -0.608 3.969
C 0.011 3.211 -3.773
H -0.985 -4.380 6.628
C 2.569 0.359 -1.225
H 0.030 -2.896 1.114
O -0.596 1.847 0.593
C 0.838 2.144 -1.801
H -1.495 -1.953 6.336
N -0.236 -4.127 3.356
H -1.613 3.088 -5.150
C 2.207 1.849 -1.189
S -1.755 1.019 -3.947
C -1.044 -0.079 2.720
H 0.501 3.991 -4.359
C -0.971 -1.973 4.239
C -0.119 0.958 -1.598
C -0.412 -4.628 4.557
C -1.529 1.235 -2.171
H -0.071 -0.457 -3.030
C -1.145 -2.559 5.511
C -0.866 -3.889 5.673